Bond dissociation enthalpy by substituent (calculated, isolated molecules, 298.15 K, from a machine-learned potential, ±2 kJ/mol)

{"substituent": "formyl", "molecule": "CCCOC(=O)C(N)C=O", "product": "CCCO[C]=O + N[CH]C=O", "bond_dissociation_enthalpy_kj_per_mol": 281}
{"substituent": "vinyl", "molecule": "C=CC(N)C(=O)OCCC", "product": "C=C[CH]N + CCCO[C]=O", "bond_dissociation_enthalpy_kj_per_mol": 296}
{"substituent": "methoxycarbonyl", "molecule": "CCCOC(=O)C(N)C(=O)OC", "product": "CCCO[C]=O + COC(=O)[CH]N", "bond_dissociation_enthalpy_kj_per_mol": 299}
{"substituent": "carboxy", "molecule": "CCCOC(=O)C(N)C(=O)O", "product": "CCCO[C]=O + N[CH]C(=O)O", "bond_dissociation_enthalpy_kj_per_mol": 302}
{"substituent": "ethynyl", "molecule": "C#CC(N)C(=O)OCCC", "product": "C#C[CH]N + CCCO[C]=O", "bond_dissociation_enthalpy_kj_per_mol": 304}
{"substituent": "cyano", "molecule": "CCCOC(=O)C(N)C#N", "product": "CCCO[C]=O + N#C[CH]N", "bond_dissociation_enthalpy_kj_per_mol": 307}
{"substituent": "phenyl", "molecule": "CCCOC(=O)C(N)c1ccccc1", "product": "CCCO[C]=O + N[CH]c1ccccc1", "bond_dissociation_enthalpy_kj_per_mol": 311}
{"substituent": "nitro", "molecule": "CCCOC(=O)C(N)[N+](=O)[O-]", "product": "CCCO[C]=O + N[CH][N+](=O)[O-]", "bond_dissociation_enthalpy_kj_per_mol": 311}
{"substituent": "carbamoyl", "molecule": "CCCOC(=O)C(N)C(N)=O", "product": "CCCO[C]=O + N[CH]C(N)=O", "bond_dissociation_enthalpy_kj_per_mol": 315}
{"substituent": "methylsulfonyl", "molecule": "CCCOC(=O)C(N)S(C)(=O)=O", "product": "CCCO[C]=O + CS(=O)(=O)[CH]N", "bond_dissociation_enthalpy_kj_per_mol": 342}
{"substituent": "trifluoromethyl", "molecule": "CCCOC(=O)C(N)C(F)(F)F", "product": "CCCO[C]=O + N[CH]C(F)(F)F", "bond_dissociation_enthalpy_kj_per_mol": 345}
{"substituent": "mercapto", "molecule": "CCCOC(=O)C(N)S", "product": "CCCO[C]=O + N[CH]S", "bond_dissociation_enthalpy_kj_per_mol": 346}
{"substituent": "methylthio", "molecule": "CCCOC(=O)C(N)SC", "product": "CCCO[C]=O + CS[CH]N", "bond_dissociation_enthalpy_kj_per_mol": 350}
{"substituent": "dimethylamino", "molecule": "CCCOC(=O)C(N)N(C)C", "product": "CCCO[C]=O + CN(C)[CH]N", "bond_dissociation_enthalpy_kj_per_mol": 355}
{"substituent": "amino", "molecule": "CCCOC(=O)C(N)N", "product": "CCCO[C]=O + N[CH]N", "bond_dissociation_enthalpy_kj_per_mol": 355}
{"substituent": "aminomethyl", "molecule": "CCCOC(=O)C(N)CN", "product": "CCCO[C]=O + N[CH]CN", "bond_dissociation_enthalpy_kj_per_mol": 356}
{"substituent": "cyclopropyl", "molecule": "CCCOC(=O)C(N)C1CC1", "product": "CCCO[C]=O + N[CH]C1CC1", "bond_dissociation_enthalpy_kj_per_mol": 357}
{"substituent": "methoxy", "molecule": "CCCOC(=O)C(N)OC", "product": "CCCO[C]=O + CO[CH]N", "bond_dissociation_enthalpy_kj_per_mol": 359}
{"substituent": "methyl", "molecule": "CCCOC(=O)C(C)N", "product": "CCCO[C]=O + C[CH]N", "bond_dissociation_enthalpy_kj_per_mol": 360}
{"substituent": "acetamido", "molecule": "CCCOC(=O)C(N)NC(C)=O", "product": "CCCO[C]=O + CC(=O)N[CH]N", "bond_dissociation_enthalpy_kj_per_mol": 361}
{"substituent": "tert-butyl", "molecule": "CCCOC(=O)C(N)C(C)(C)C", "product": "CCCO[C]=O + CC(C)(C)[CH]N", "bond_dissociation_enthalpy_kj_per_mol": 361}
{"substituent": "H", "molecule": "CCCOC(=O)CN", "product": "CCCO[C]=O + [CH2]N", "bond_dissociation_enthalpy_kj_per_mol": 361}
{"substituent": "ethyl", "molecule": "CCCOC(=O)C(N)CC", "product": "CCCO[C]=O + CC[CH]N", "bond_dissociation_enthalpy_kj_per_mol": 362}
{"substituent": "isopropyl", "molecule": "CCCOC(=O)C(N)C(C)C", "product": "CCCO[C]=O + CC(C)[CH]N", "bond_dissociation_enthalpy_kj_per_mol": 363}
{"substituent": "chloro", "molecule": "CCCOC(=O)C(N)Cl", "product": "CCCO[C]=O + N[CH]Cl", "bond_dissociation_enthalpy_kj_per_mol": 364}
{"substituent": "benzyl", "molecule": "CCCOC(=O)C(N)Cc1ccccc1", "product": "CCCO[C]=O + N[CH]Cc1ccccc1", "bond_dissociation_enthalpy_kj_per_mol": 364}
{"substituent": "acetoxy", "molecule": "CCCOC(=O)C(N)OC(C)=O", "product": "CCCO[C]=O + CC(=O)O[CH]N", "bond_dissociation_enthalpy_kj_per_mol": 366}
{"substituent": "hydroxymethyl", "molecule": "CCCOC(=O)C(N)CO", "product": "CCCO[C]=O + N[CH]CO", "bond_dissociation_enthalpy_kj_per_mol": 366}
{"substituent": "hydroxy", "molecule": "CCCOC(=O)C(N)O", "product": "CCCO[C]=O + N[CH]O", "bond_dissociation_enthalpy_kj_per_mol": 369}
{"substituent": "bromo", "molecule": "CCCOC(=O)C(N)Br", "product": "CCCO[C]=O + N[CH]Br", "bond_dissociation_enthalpy_kj_per_mol": 373}
{"substituent": "fluoro", "molecule": "CCCOC(=O)C(N)F", "product": "CCCO[C]=O + N[CH]F", "bond_dissociation_enthalpy_kj_per_mol": 375}